Computed effects of one substituent (gas phase, 298.15 K, from a machine-learned potential, ±0.5 kcal/mol)

Bond dissociation enthalpy

substituent: molecule; product; bond dissociation enthalpy (kcal/mol)
- fluoro: C#CCNC(=O)NCF; C#C[CH2] + [NH]C(=O)NCF; 78.8
- methoxycarbonyl: C#CCNC(=O)NCC(=O)OC; C#C[CH2] + COC(=O)CNC([NH])=O; 77.7
- amino: C#CCNC(=O)NCN; C#C[CH2] + [NH]C(=O)NCN; 77.2
- nitro: C#CCNC(=O)NC[N+](=O)[O-]; C#C[CH2] + [NH]C(=O)NC[N+](=O)[O-]; 79.6
- hydroxymethyl: C#CCNC(=O)NCCO; C#C[CH2] + [NH]C(=O)NCCO; 77.8

Deprotonation enthalpy

substituent: molecule; product; deprotonation enthalpy (kcal/mol)
- trifluoromethyl: NC(Cl)C(=O)OCC(F)(F)F; N[C-](Cl)C(=O)OCC(F)(F)F; 357.7
- carboxy: NC(Cl)C(=O)OCC(=O)O; N[C-](Cl)C(=O)OCC(=O)O; 347.0
- H: COC(=O)C(N)Cl; COC(=O)[C-](N)Cl; 368.3
- ethyl: CCCOC(=O)C(N)Cl; CCCOC(=O)[C-](N)Cl; 367.2
- fluoro: NC(Cl)C(=O)OCF; N[C-](Cl)C(=O)OCF; 358.6

Proton affinity

substituent: molecule; product; proton affinity (kcal/mol)
- ethyl: CCN1CCN(C(C)(C)C)CC1; CC[NH+]1CCN(C(C)(C)C)CC1; 235.4
- dimethylamino: CN(C)N1CCN(C(C)(C)C)CC1; CN(C)[NH+]1CCN(C(C)(C)C)CC1; 232.3
- methoxy: CON1CCN(C(C)(C)C)CC1; CO[NH+]1CCN(C(C)(C)C)CC1; 224.5
- methylthio: CSN1CCN(C(C)(C)C)CC1; CS[NH+]1CCN(C(C)(C)C)CC1; 224.3
- methyl: CN1CCN(C(C)(C)C)CC1; C[NH+]1CCN(C(C)(C)C)CC1; 233.2